## Computed bonds broken and formed (gas phase, 298.15 K, bond dissociation enthalpies in kJ/mol, ±2 kJ/mol)

C=Cc1cc(N(C)C)[nH]n1 + ammonia (N) -> CN(C)N + C=Cc1cc[nH]n1
Broken: N-C in C=Cc1cc(N(C)C)[nH]n1 424.2, N-H in ammonia (N) 448.6
Formed: N-N in CN(C)N 260.9, C-H in C=Cc1cc[nH]n1 499.5
ΔH = 872.8 - 760.4 = 112.4 kJ/mol

CSCOC(=O)C=CBr + chloromethane (CCl) -> methane (C) + O=C(C=CBr)OCSCCl
Broken: H-C in CSCOC(=O)C=CBr 398.7, C-Cl in chloromethane (CCl) 349.7
Formed: H-C in methane (C) 438.0, C-Cl in O=C(C=CBr)OCSCCl 322.0
ΔH = 748.4 - 760.0 = -11.6 kJ/mol